**Computed reaction enthalpies from bond strengths (gas phase, 298.15 K, bond dissociation enthalpies in kcal/mol, from a machine-learned potential, ±0.5 kcal/mol)**

CCC1CCCC1C(=O)OC + F (hydrogen fluoride) → CCF + COC(=O)C1CCCC1 (methoxycarbonylcyclopentane); broken C-C in CCC1CCCC1C(=O)OC 86.0, F-H in F (hydrogen fluoride) 136.3; formed C-F in CCF 113.1, C-H in COC(=O)C1CCCC1 (methoxycarbonylcyclopentane) 96.6; ΔH 222.3 - 209.7 = 12.6 kcal/mol